# Dissociation curves (calculated, gas phase, molecules kept rigid in the shapes that they have in contact, zero with the same shapes far apart, ±0.4 kJ/mol)

## trimethylamine (CN(C)C) and dimethyl sulfoxide (CS(C)=O), N···S

distance (Å)	interaction energy (kJ/mol)
3.53	-15
3.73	-25
3.93	-27
4.13	-26
4.33	-23
4.63	-18
4.93	-14
5.43	-8
5.93	-5
6.93	-2
7.93	-1
9.93	0

## CC(N)(O)O and 2-pyridone (O=c1cccc[nH]1), H···O

distance (Å)	interaction energy (kJ/mol)
1.37	-22
1.57	-64
1.77	-73
1.97	-68
2.17	-59
2.47	-45
2.77	-33
3.27	-20
3.77	-12
4.77	-5
5.77	-3
7.77	-1